Conformers (computed, gas phase, atoms numbered as in the SMILES, hydrogens last, machine-learned potential, ±0.4 kJ/mol):

**FC(F)(F)[C@]12CCCC[C@H]1C[C@@H](O[C@@H]1CCc3cc[nH]c3C1)CC2**

conformer	shape	relative energy (kJ/mol)
1	F1-C2-C5-C6 -62°; C11-C12-O13-C14 59°; C12-O13-C14-C15 -108°; C2 on C5 axial; C24 on C5 equatorial; C11 on C10 axial; C2 on C5 equatorial; C6 on C5 axial; C9 on C10 equatorial; O13 on C12 equatorial	0.00
2	F1-C2-C5-C6 -62°; C11-C12-O13-C14 36°; C12-O13-C14-C15 -170°; C2 on C5 axial; C24 on C5 equatorial; C11 on C10 axial; C2 on C5 equatorial; C6 on C5 axial; C9 on C10 equatorial; O13 on C12 equatorial	6.09
3	F1-C2-C5-C6 -65°; C11-C12-O13-C14 -178°; C12-O13-C14-C15 179°	7.46
4	F1-C2-C5-C6 -172°; C11-C12-O13-C14 -172°; C12-O13-C14-C15 176°	10.73
5	F1-C2-C5-C6 66°; C11-C12-O13-C14 -138°; C12-O13-C14-C15 -77°	10.86

**C=CO[C@H](/C=C/CCO)S(C)(=O)=O**

conformer	shape	relative energy (kJ/mol)
1	C1-C2-O3-C4 -163°; C2-O3-C4-C5 45°; O3-C4-C5-C6 137°; C5-C6-C7-C8 -103°; C6-C7-C8-O9 63°; hydrogen bond O9-H···O12 2.21 Å	0.00
2	C1-C2-O3-C4 173°; C2-O3-C4-C5 -157°; O3-C4-C5-C6 1°; C5-C6-C7-C8 8°; C6-C7-C8-O9 65°	3.02
3	C1-C2-O3-C4 9°; C2-O3-C4-C5 -87°; O3-C4-C5-C6 -5°; C5-C6-C7-C8 119°; C6-C7-C8-O9 60°	5.06
4	C1-C2-O3-C4 10°; C2-O3-C4-C5 -87°; O3-C4-C5-C6 -3°; C5-C6-C7-C8 -115°; C6-C7-C8-O9 -174°	5.75
5	C1-C2-O3-C4 10°; C2-O3-C4-C5 -88°; O3-C4-C5-C6 -2°; C5-C6-C7-C8 115°; C6-C7-C8-O9 174°	6.00

**C=CO[C@H](/C=C\CCO)S(C)(=O)=O**

conformer	shape	relative energy (kJ/mol)
1	C1-C2-O3-C4 180°; C2-O3-C4-C5 -73°; O3-C4-C5-C6 124°; C5-C6-C7-C8 85°; C6-C7-C8-O9 -76°; hydrogen bond O9-H···O13 1.92 Å	0.00
2	C1-C2-O3-C4 4°; C2-O3-C4-C5 -76°; O3-C4-C5-C6 -36°; C5-C6-C7-C8 -128°; C6-C7-C8-O9 54°; hydrogen bond O9-H···O13 2.01 Å	2.82
3	C1-C2-O3-C4 173°; C2-O3-C4-C5 -156°; O3-C4-C5-C6 156°; C5-C6-C7-C8 116°; C6-C7-C8-O9 -177°	6.42
4	C1-C2-O3-C4 -176°; C2-O3-C4-C5 -159°; O3-C4-C5-C6 138°; C5-C6-C7-C8 72°; C6-C7-C8-O9 47°; hydrogen bond O9-H···O13 2.08 Å	6.80
5	C1-C2-O3-C4 6°; C2-O3-C4-C5 -78°; O3-C4-C5-C6 -41°; C5-C6-C7-C8 -119°; C6-C7-C8-O9 58°; hydrogen bond O9-H···O13 1.95 Å	8.61

**N#Cc1ccc(CC(O)(O)OC(F)(F)F)cc1**

conformer	shape	relative energy (kJ/mol)
1	C5-C6-C7-C8 -90°; C6-C7-C8-O9 -58°; C7-C8-O9-H22 69°; C7-C8-O10-H23 166°; C7-C8-O11-C12 88°	0.00
2	C5-C6-C7-C8 -89°; C6-C7-C8-O9 -57°; C7-C8-O9-H22 65°; C7-C8-O10-H23 158°; C7-C8-O11-C12 153°	0.36
3	C5-C6-C7-C8 -94°; C6-C7-C8-O9 58°; C7-C8-O9-H22 -64°; C7-C8-O10-H23 177°; C7-C8-O11-C12 -166°	1.15
4	C5-C6-C7-C8 -96°; C6-C7-C8-O9 -70°; C7-C8-O9-H22 175°; C7-C8-O10-H23 -46°; C7-C8-O11-C12 -88°	4.44

**C1COC[C@H]2CCC[C@@H]2C1**

conformer	shape	relative energy (kJ/mol)
1	differs in other angles	0.00
2	differs in other angles	2.13
3	differs in other angles	11.05

**CC(C)(C)c1cscc1-c1ccccc1**

conformer	shape	relative energy (kJ/mol)
1	C1-C2-C5-C6 -2°; C8-C9-C10-C11 -93°	0.00
2	C1-C2-C5-C6 -178°; C8-C9-C10-C11 88°	10.81